Reaction thermochemistry (computed, gas phase, 298.15 K, from a machine-learned potential, ±0.03 eV)

| reaction | type | reaction enthalpy (eV) |
| --- | --- | --- |
| C#CCNc1cccc(CC)c1 + chlorine, ClCl ⇌ C#CCNc1cccc(CC)c1Cl + hydrogen chloride, Cl | chlorination of the aromatic ring | -1.338 |
| C#CCNc1cccc(CC)c1 + chlorine, ClCl ⇌ C#CCNc1cccc(CCCl)c1 + hydrogen chloride, Cl | chlorination of a saturated carbon | -1.255 |
| C#CCNc1cccc(CC)c1 + nitric acid, O[N+](=O)[O-] ⇌ C#CCNc1ccc([N+](=O)[O-])c(CC)c1 + water, O | nitration of the aromatic ring with nitric acid | -1.292 |
| C#CCNc1cccc(CC)c1 + hydrogen, [H][H] ⇌ C=CCNc1cccc(CC)c1 | hydrogenation of the C#C bond to C=C | -1.820 |
| C#CCNc1cccc(Cl)c1 + chlorine, ClCl ⇌ C#CCNc1cccc(Cl)c1Cl + hydrogen chloride, Cl | chlorination of the aromatic ring | -1.225 |
| C#CCNc1cccc(Cl)c1 + chlorine, ClCl ⇌ C#CCNc1cc(Cl)cc(Cl)c1 + hydrogen chloride, Cl | chlorination of the aromatic ring | -1.258 |
| C#CCNc1cccc(Cl)c1 + hydrogen, [H][H] ⇌ C=CCNc1cccc(Cl)c1 | hydrogenation of the C#C bond to C=C | -1.830 |
| C#CCNc1cccc(Cl)c1 + chlorine, ClCl ⇌ C#CC(Cl)Nc1cccc(Cl)c1 + hydrogen chloride, Cl | chlorination of a saturated carbon | -1.288 |
| C#CCNc1cccc(F)c1 + hydrogen, [H][H] ⇌ C=CCNc1cccc(F)c1 | hydrogenation of the C#C bond to C=C | -1.830 |
| C#CCNc1cccc(F)c1 + chlorine, ClCl ⇌ C#CC(Cl)Nc1cccc(F)c1 + hydrogen chloride, Cl | chlorination of a saturated carbon | -1.291 |
| C#CCNc1cccc(F)c1 + nitric acid, O[N+](=O)[O-] ⇌ C#CCNc1cc(F)cc([N+](=O)[O-])c1 + water, O | nitration of the aromatic ring with nitric acid | -1.296 |
| C#CCNc1cccc(F)c1 + chlorine, ClCl ⇌ C#CCNc1cccc(F)c1Cl + hydrogen chloride, Cl | chlorination of the aromatic ring | -1.206 |
| C#CCNc1cccc(N(C)C)c1 + chlorine, ClCl ⇌ C#CC(Cl)Nc1cccc(N(C)C)c1 + hydrogen chloride, Cl | chlorination of a saturated carbon | -1.332 |
| C#CCNc1cccc(N(C)C)c1 + hydrogen, [H][H] ⇌ C=CCNc1cccc(N(C)C)c1 | hydrogenation of the C#C bond to C=C | -1.826 |
| C#CCNc1cccc(N(C)C)c1 + chlorine, ClCl ⇌ C#CCNc1cc(Cl)cc(N(C)C)c1 + hydrogen chloride, Cl | chlorination of the aromatic ring | -1.307 |
| C#CCNc1cccc(N(C)C)c1 + chlorine, ClCl ⇌ C#CCNc1cccc(N(C)CCl)c1 + hydrogen chloride, Cl | chlorination of a saturated carbon | -1.452 |
| C#CCNc1cccc(N)c1 + methane, C ⇌ acetylene, C#C + CCNc1cccc(N)c1 | exchange of groups with methane | 0.196 |
| C#CCNc1cccc(N)c1 + hydrogen, [H][H] ⇌ C=CCNc1cccc(N)c1 | hydrogenation of the C#C bond to C=C | -1.825 |
| C#CCNc1cccc(N)c1 + nitric acid, O[N+](=O)[O-] ⇌ C#CCNc1cccc(N)c1[N+](=O)[O-] + water, O | nitration of the aromatic ring with nitric acid | -1.396 |
| C#CCNc1cccc(N)c1 + chlorine, ClCl ⇌ C#CC(Cl)Nc1cccc(N)c1 + hydrogen chloride, Cl | chlorination of a saturated carbon | -1.324 |
| C#CCNc1cccc(OC(C)=O)c1 + nitric acid, O[N+](=O)[O-] ⇌ C#CCNc1cc(OC(C)=O)cc([N+](=O)[O-])c1 + water, O | nitration of the aromatic ring with nitric acid | -1.316 |
| C#CCNc1cccc(OC(C)=O)c1 + hydrogen, [H][H] ⇌ C=CCNc1cccc(OC(C)=O)c1 | hydrogenation of the C#C bond to C=C | -1.829 |
| C#CCNc1cccc(OC(C)=O)c1 + chlorine, ClCl ⇌ C#CCNc1ccc(Cl)c(OC(C)=O)c1 + hydrogen chloride, Cl | chlorination of the aromatic ring | -1.229 |
| C#CCNc1cccc(OC(C)=O)c1 + water, O ⇌ C#CCNc1cccc(O)c1 + acetic acid, CC(=O)O | hydrolysis of the C(=O)-O bond | -0.103 |